Conformers of CC(C)(C[Si](C)(C)C)[C@@H]1CCSC[C@@H]1S(=O)(=O)N/C=N\O (computed, isolated molecules, atoms numbered as in the SMILES, hydrogens last, ±0.004 eV):

| conformer | shape | ΔE (eV) |
| --- | --- | --- |
| 1 | C1-C2-C4-Si5 73°; C2-C4-Si5-C6 75°; C1-C2-C9-C10 178°; C13-C14-S15-O16 151°; C14-S15-N18-C19 91°; C2 on C9 equatorial; S15 on C14 axial | 0.000 |
| 2 | C1-C2-C4-Si5 -54°; C2-C4-Si5-C6 -52°; C1-C2-C9-C10 -66°; C13-C14-S15-O16 -92°; C14-S15-N18-C19 76°; C2 on C9 equatorial; S15 on C14 axial | 0.006 |
| 3 | C1-C2-C4-Si5 -61°; C2-C4-Si5-C6 43°; C1-C2-C9-C10 46°; C13-C14-S15-O16 -91°; C14-S15-N18-C19 75°; C2 on C9 equatorial; S15 on C14 axial | 0.123 |
| 4 | C1-C2-C4-Si5 50°; C2-C4-Si5-C6 169°; C1-C2-C9-C10 -72°; C13-C14-S15-O16 32°; C14-S15-N18-C19 125°; C2 on C9 equatorial; S15 on C14 axial | 0.153 |
| 5 | C1-C2-C4-Si5 69°; C2-C4-Si5-C6 79°; C1-C2-C9-C10 176°; C13-C14-S15-O16 33°; C14-S15-N18-C19 133°; C2 on C9 equatorial; S15 on C14 axial | 0.153 |